**Conformers (computed, gas phase, atoms numbered as in the SMILES, hydrogens last, machine-learned potential, ±0.4 kJ/mol)**

C=C[C@@H](S/C=C\S(C)(=O)=O)[S@](C)=O

| conformer | shape | ΔE (kJ/mol) |
| --- | --- | --- |
| 1 | C1-C2-C3-S4 146°; C2-C3-S4-C5 -165°; C3-S4-C5-C6 -171°; C5-C6-S7-C8 92°; C2-C3-S11-C12 -60° | 0.00 |
| 2 | C1-C2-C3-S4 118°; C2-C3-S4-C5 64°; C3-S4-C5-C6 174°; C5-C6-S7-C8 -93°; C2-C3-S11-C12 63° | 5.01 |
| 3 | C1-C2-C3-S4 119°; C2-C3-S4-C5 179°; C3-S4-C5-C6 -149°; C5-C6-S7-C8 72°; C2-C3-S11-C12 57° | 8.32 |
| 4 | C1-C2-C3-S4 130°; C2-C3-S4-C5 -162°; C3-S4-C5-C6 80°; C5-C6-S7-C8 65°; C2-C3-S11-C12 -56° | 11.89 |

C=C[C@@H](S/C=C/S(C)(=O)=O)c1cccs1

| conformer | shape | ΔE (kJ/mol) |
| --- | --- | --- |
| 1 | C1-C2-C3-S4 113°; C2-C3-S4-C5 -59°; C3-S4-C5-C6 -172°; C5-C6-S7-C8 109°; C2-C3-C11-C12 120° | 0.00 |
| 2 | C1-C2-C3-S4 108°; C2-C3-S4-C5 173°; C3-S4-C5-C6 173°; C5-C6-S7-C8 -109°; C2-C3-C11-C12 127° | 0.74 |
| 3 | C1-C2-C3-S4 -5°; C2-C3-S4-C5 74°; C3-S4-C5-C6 -174°; C5-C6-S7-C8 109°; C2-C3-C11-C12 -24° | 1.20 |
| 4 | C1-C2-C3-S4 116°; C2-C3-S4-C5 72°; C3-S4-C5-C6 -174°; C5-C6-S7-C8 107°; C2-C3-C11-C12 14° | 1.38 |

C=C[C@@H](S/C=C\S(C)(=O)=O)c1cccs1

| conformer | shape | ΔE (kJ/mol) |
| --- | --- | --- |
| 1 | C1-C2-C3-S4 -126°; C2-C3-S4-C5 -171°; C3-S4-C5-C6 -165°; C5-C6-S7-C8 81°; C2-C3-C11-C12 99° | 0.00 |
| 2 | C1-C2-C3-S4 108°; C2-C3-S4-C5 175°; C3-S4-C5-C6 -166°; C5-C6-S7-C8 79°; C2-C3-C11-C12 110° | 1.51 |
| 3 | C1-C2-C3-S4 116°; C2-C3-S4-C5 -60°; C3-S4-C5-C6 -167°; C5-C6-S7-C8 83°; C2-C3-C11-C12 -66° | 1.60 |
| 4 | C1-C2-C3-S4 117°; C2-C3-S4-C5 -58°; C3-S4-C5-C6 171°; C5-C6-S7-C8 -82°; C2-C3-C11-C12 117° | 2.56 |
| 5 | C1-C2-C3-S4 113°; C2-C3-S4-C5 178°; C3-S4-C5-C6 170°; C5-C6-S7-C8 -84°; C2-C3-C11-C12 -78° | 3.63 |

C=C[C@@H](S/C=C/[S@](C)=O)C(=O)O

| conformer | shape | ΔE (kJ/mol) |
| --- | --- | --- |
| 1 | C1-C2-C3-S4 112°; C2-C3-S4-C5 -70°; C3-S4-C5-C6 -164°; C5-C6-S7-C8 115°; C2-C3-C10-O11 -51° | 0.00 |
| 2 | C1-C2-C3-S4 105°; C2-C3-S4-C5 -172°; C3-S4-C5-C6 -160°; C5-C6-S7-C8 116°; C2-C3-C10-O11 -30° | 1.14 |
| 3 | C1-C2-C3-S4 114°; C2-C3-S4-C5 53°; C3-S4-C5-C6 -159°; C5-C6-S7-C8 115°; C2-C3-C10-O11 135° | 1.76 |
| 4 | C1-C2-C3-S4 106°; C2-C3-S4-C5 56°; C3-S4-C5-C6 143°; C5-C6-S7-C8 114°; C2-C3-C10-O11 -40° | 2.19 |
| 5 | C1-C2-C3-S4 -110°; C2-C3-S4-C5 -162°; C3-S4-C5-C6 -160°; C5-C6-S7-C8 116°; C2-C3-C10-O11 -44° | 5.05 |